## Computed conformers (gas phase, atoms numbered as in the SMILES, hydrogens last, machine-learned potential, ±0.004 eV)

### CC(C)C[C@@H](CO)C(=O)O

| conformer | shape | energy above the lowest (eV) |
| --- | --- | --- |
| 1 | C1-C2-C4-C5 178°; C2-C4-C5-C6 59°; C4-C5-C6-O7 180°; C5-C6-O7-H23 -68°; C4-C5-C8-O9 -117°; hydrogen bond O7-H···O9 2.15 Å | 0.000 |
| 2 | C1-C2-C4-C5 178°; C2-C4-C5-C6 -178°; C4-C5-C6-O7 51°; C5-C6-O7-H23 57°; C4-C5-C8-O9 110° | 0.068 |
| 3 | C1-C2-C4-C5 -179°; C2-C4-C5-C6 56°; C4-C5-C6-O7 47°; C5-C6-O7-H23 61°; C4-C5-C8-O9 95° | 0.073 |
| 4 | C1-C2-C4-C5 -65°; C2-C4-C5-C6 172°; C4-C5-C6-O7 -165°; C5-C6-O7-H23 -50°; C4-C5-C8-O9 -16° | 0.074 |
| 5 | C1-C2-C4-C5 -59°; C2-C4-C5-C6 -178°; C4-C5-C6-O7 -66°; C5-C6-O7-H23 179°; C4-C5-C8-O9 111° | 0.114 |

### CC(C)C[C@@H](CO)C(C)(C)C

| conformer | shape | energy above the lowest (eV) |
| --- | --- | --- |
| 1 | C1-C2-C4-C5 167°; C2-C4-C5-C6 132°; C4-C5-C6-O7 -67°; C5-C6-O7-H24 175°; C4-C5-C8-C9 168° | 0.000 |
| 2 | C1-C2-C4-C5 64°; C2-C4-C5-C6 56°; C4-C5-C6-O7 -88°; C5-C6-O7-H24 -179°; C4-C5-C8-C9 167° | 0.005 |
| 3 | C1-C2-C4-C5 176°; C2-C4-C5-C6 99°; C4-C5-C6-O7 -155°; C5-C6-O7-H24 62°; C4-C5-C8-C9 -177° | 0.044 |
| 4 | C1-C2-C4-C5 171°; C2-C4-C5-C6 116°; C4-C5-C6-O7 -165°; C5-C6-O7-H24 173°; C4-C5-C8-C9 57° | 0.056 |
| 5 | C1-C2-C4-C5 -57°; C2-C4-C5-C6 94°; C4-C5-C6-O7 -146°; C5-C6-O7-H24 179°; C4-C5-C8-C9 -54° | 0.064 |